**Electron affinities of radicals, computed (gas phase, 298.15 K, from a machine-learned potential, ±0.02 eV)**

radical,anion,electron affinity (eV)
C#CN([NH])c1cc(N(C)c2nnc[nH]2)c(CN)nn1,C#CN([NH-])c1cc(N(C)c2nnc[nH]2)c(CN)nn1,1.682
COC[C](O)C(=O)CC#N,COC[C-](O)C(=O)CC#N,2.089
C#CC[CH]C(=O)OCS,C#CC[CH-]C(=O)OCS,2.141
CC(C)(C)c1ccc2ccc(C[O])cc2n1,CC(C)(C)c1ccc2ccc(C[O-])cc2n1,2.297
C#CCCC(=O)OC[S],C#CCCC(=O)OC[S-],2.557
[C]#CCC=C,[C-]#CCC=C,2.955
COCC([O])C(=O)CC#N,COCC([O-])C(=O)CC#N,3.021
[C]#CCCC(=O)OCS,[C-]#CCCC(=O)OCS,3.078
C#CN(N)c1cc(N(C)C2=NN=C[N]2)c(CN)nn1,C#CN(N)c1cc(N(C)c2nnc[n-]2)c(CN)nn1,3.180
COCC(O)C(=O)[CH]C#N,COCC(O)C(=O)[CH-]C#N,3.267